## Calculated bond lengths and angles (isolated molecules, atoms numbered as in the SMILES, hydrogens last)

### OCCBF

bond: length (Å)
O1-C2: 1.420
C2-C3: 1.522
C3-B4: 1.557
B4-F5: 1.330

angle: value (degrees)
O1-C2-C3: 112.1
C2-C3-B4: 115.6
C3-B4-F5: 119.5

### O=C(O)CC#CCc1ccc(F)cc1

bond: length (Å)
O1=C2: 1.199
C2-O3: 1.348
C2-C4: 1.513
C4-C5: 1.455
C5#C6: 1.204
C6-C7: 1.459
C7-C8: 1.517
C8:C9: 1.392
C9:C10: 1.393
C10:C11: 1.380
C11-F12: 1.345
C11:C13: 1.384
C13:C14: 1.388
C14:C8: 1.395

angle: value (degrees)
O1-C2-O3: 123.3
O1-C2-C4: 126.6
O3-C2-C4: 110.1
C2-C4-C5: 112.5
C4-C5-C6: 177.7
C5-C6-C7: 177.1
C6-C7-C8: 113.7
C7-C8-C9: 122.3
C7-C8-C14: 118.6
C9-C8-C14: 119.1
C8-C9-C10: 120.6
C9-C10-C11: 118.8
C10-C11-F12: 119.1
C10-C11-C13: 122.2

### CO/C=C(/O)COc1ccccc1

bond: length (Å)
C1-O2: 1.419
O2-C3: 1.369
C3=C4: 1.332
C4-O5: 1.372
C4-C6: 1.492
C6-O7: 1.429
O7-C8: 1.369
C8:C9: 1.392
C9:C10: 1.395
C10:C11: 1.387
C11:C12: 1.393
C12:C13: 1.385
C13:C8: 1.395

angle: value (degrees)
C1-O2-C3: 112.3
O2-C3-C4: 120.9
C3-C4-O5: 119.4
C3-C4-C6: 124.9
O5-C4-C6: 115.7
C4-C6-O7: 110.4
C6-O7-C8: 117.4
O7-C8-C9: 124.5
O7-C8-C13: 115.3
C9-C8-C13: 120.3
C8-C9-C10: 119.1
C9-C10-C11: 121.1
C10-C11-C12: 119.2
C11-C12-C13: 120.4